**Conformers (computed, isolated molecules, atoms numbered as in the SMILES, hydrogens last, ±0.1 kcal/mol)**

**O=C(NCCl)c1cccc(Cc2ccccc2)c1**

| conformer | shape | energy above the lowest (kcal/mol) |
| --- | --- | --- |
| 1 | O1-C2-N3-C4 -11°; C2-N3-C4-Cl5 -92°; O1-C2-C6-C7 -24°; C9-C10-C11-C12 -144°; C10-C11-C12-C13 -110° | 0.00 |
| 2 | O1-C2-N3-C4 -8°; C2-N3-C4-Cl5 -86°; O1-C2-C6-C7 -158°; C9-C10-C11-C12 -50°; C10-C11-C12-C13 -68° | 0.27 |
| 3 | O1-C2-N3-C4 9°; C2-N3-C4-Cl5 85°; O1-C2-C6-C7 157°; C9-C10-C11-C12 30°; C10-C11-C12-C13 -108° | 0.36 |
| 4 | O1-C2-N3-C4 -8°; C2-N3-C4-Cl5 -84°; O1-C2-C6-C7 -153°; C9-C10-C11-C12 -106°; C10-C11-C12-C13 68° | 0.56 |
| 5 | O1-C2-N3-C4 -9°; C2-N3-C4-Cl5 -85°; O1-C2-C6-C7 -158°; C9-C10-C11-C12 143°; C10-C11-C12-C13 107° | 0.69 |

**CC[C@@H]1C=C[C@H](C(N)=O)C=C1**

| conformer | shape | energy above the lowest (kcal/mol) |
| --- | --- | --- |
| 1 | C1-C2-C3-C4 65°; C5-C6-C7-N8 -87°; C6-C7-N8-H21 6° | 0.00 |
| 2 | C1-C2-C3-C4 -172°; C5-C6-C7-N8 -27°; C6-C7-N8-H21 -4° | 0.58 |
| 3 | C1-C2-C3-C4 66°; C5-C6-C7-N8 152°; C6-C7-N8-H21 -180° | 2.30 |
| 4 | C1-C2-C3-C4 -175°; C5-C6-C7-N8 142°; C6-C7-N8-H21 -4° | 2.82 |

**CC[C@@H]1C=C[C@@H](C(N)=O)C=C1**

| conformer | shape | energy above the lowest (kcal/mol) |
| --- | --- | --- |
| 1 | C1-C2-C3-C4 63°; C5-C6-C7-N8 29°; C6-C7-N8-H21 7° | 0.00 |
| 2 | C1-C2-C3-C4 -63°; C5-C6-C7-N8 29°; C6-C7-N8-H21 172° | 0.46 |
| 3 | C1-C2-C3-C4 63°; C5-C6-C7-N8 -160°; C6-C7-N8-H21 9° | 2.48 |
| 4 | C1-C2-C3-C4 -172°; C5-C6-C7-N8 -73°; C6-C7-N8-H21 -9° | 2.90 |

**CC(C)(C)[C@H]1CCC[C@H]1[C@@H](O)c1c[nH]c2c1CNCC2**

| conformer | shape | energy above the lowest (kcal/mol) |
| --- | --- | --- |
| 1 | C1-C2-C5-C6 -180°; C8-C9-C10-O11 -160°; C9-C10-O11-H39 167°; C9-C10-C12-C13 123° | 0.00 |
| 2 | C1-C2-C5-C6 -180°; C8-C9-C10-O11 -158°; C9-C10-O11-H39 168°; C9-C10-C12-C13 120° | 0.35 |
| 3 | C1-C2-C5-C6 65°; C8-C9-C10-O11 -164°; C9-C10-O11-H39 162°; C9-C10-C12-C13 -71° | 1.52 |

**CC(C)(C)[C@H]1CCC[C@@H]1[C@@H](O)c1c[nH]c2c1CNCC2**

| conformer | shape | energy above the lowest (kcal/mol) |
| --- | --- | --- |
| 1 | C1-C2-C5-C6 55°; C8-C9-C10-O11 59°; C9-C10-O11-H39 164°; C9-C10-C12-C13 -78° | 0.00 |
| 2 | C1-C2-C5-C6 57°; C8-C9-C10-O11 -55°; C9-C10-O11-H39 179°; C9-C10-C12-C13 -104° | 0.14 |
| 3 | C1-C2-C5-C6 -177°; C8-C9-C10-O11 -62°; C9-C10-O11-H39 179°; C9-C10-C12-C13 -103° | 0.82 |
| 4 | C1-C2-C5-C6 -62°; C8-C9-C10-O11 -53°; C9-C10-O11-H39 81°; C9-C10-C12-C13 -5° | 0.99 |
| 5 | C1-C2-C5-C6 -66°; C8-C9-C10-O11 51°; C9-C10-O11-H39 66°; C9-C10-C12-C13 107° | 1.52 |

**CCc1nnc(NC)cc1SC**

| conformer | shape | energy above the lowest (kcal/mol) |
| --- | --- | --- |
| 1 | C1-C2-C3-N4 -94°; N5-C6-N7-C8 -12°; C9-C10-S11-C12 -102° | 0.00 |
| 2 | C1-C2-C3-N4 -92°; N5-C6-N7-C8 162°; C9-C10-S11-C12 -99° | 0.01 |
| 3 | C1-C2-C3-N4 1°; N5-C6-N7-C8 12°; C9-C10-S11-C12 -100° | 0.63 |